Distorted molecules: calculated forces (kcal/mol/Å, ±0.2) and positions (Å); atoms in the order of the SMILES, hydrogens last

## N#C[C@@H](O)/C=C\C(=O)CN

Energy above the relaxed shape: 103.1 kcal/mol

atom Fx Fy Fz x y z
N1 27.3 -30.3 -89.4 1.473 0.454 2.669
C2 -10.4 24.9 76.1 1.837 0.114 1.576
C3 -130.7 -88.2 64.9 2.408 -0.094 0.159
O4 365.7 109.6 -38.8 2.347 -1.527 -0.166
C5 -89.2 16.0 -141.6 1.619 0.816 -0.628
C6 58.3 71.2 23.0 0.253 0.572 -1.132
C7 101.0 -58.9 31.5 -0.748 -0.227 -0.364
O8 -68.6 94.3 -43.5 -0.277 -1.318 0.194
C9 -10.2 -234.7 -89.0 -2.108 0.373 -0.244
N10 -30.1 -26.1 -74.5 -2.959 -0.532 0.531
H11 138.4 34.6 2.5 3.321 0.193 0.219
H12 -369.7 -71.1 38.5 1.566 -1.623 -0.068
H13 -22.9 -23.0 36.0 2.196 1.543 -1.320
H14 20.9 -43.6 33.9 -0.156 1.407 -1.862
H15 2.7 -18.5 49.2 -2.416 0.473 -1.401
H16 -2.6 193.7 67.7 -2.205 1.269 -0.027
H17 10.7 -7.6 6.9 -2.768 -0.570 1.507
H18 9.4 57.5 46.4 -3.030 -1.495 0.017

## NC(=O)COCc1ccc([N+](=O)[O-])cc1

Energy above the relaxed shape: 12.5 kcal/mol

atom Fx Fy Fz x y z
N1 -94.5 40.9 5.5 -3.016 -0.256 -2.862
C2 80.6 -44.9 -9.4 -1.839 -0.743 -3.017
O3 -11.4 7.9 -1.3 -1.523 -1.715 -3.698
C4 37.5 -4.1 13.0 -0.745 -0.095 -2.216
O5 15.8 28.4 12.0 -1.264 0.943 -1.419
C6 -26.8 -49.6 9.8 -0.216 1.700 -0.725
C7 52.2 35.2 -27.5 0.359 0.838 0.411
C8 -59.3 0.0 -22.0 -0.426 0.092 1.246
C9 18.1 -18.2 29.2 0.104 -0.639 2.262
C10 -68.8 -28.5 37.3 1.508 -0.593 2.437
N11 25.0 -27.1 5.1 2.053 -1.336 3.572
O12 -32.0 -0.6 7.0 3.293 -1.308 3.686
O13 19.8 24.1 -16.4 1.290 -2.021 4.275
C14 50.1 25.9 -16.2 2.307 0.118 1.641
C15 -25.3 5.6 -18.6 1.764 0.862 0.615
H16 7.9 -16.6 -9.5 -3.176 0.583 -2.299
H17 14.2 2.5 7.2 -3.802 -0.628 -3.395
H18 -20.8 -9.4 14.5 0.063 0.285 -2.916
H19 -11.8 17.6 -19.9 -0.271 -0.891 -1.557
H20 9.9 5.9 -6.8 0.551 1.956 -1.432
H21 -3.7 5.3 -1.0 -0.693 2.579 -0.319
H22 24.5 -2.8 14.6 -1.516 0.079 0.985
H23 9.9 8.3 -10.7 -0.511 -1.238 2.948
H24 -4.3 -0.4 -3.9 3.372 0.129 1.854
H25 -6.7 -5.4 7.8 2.408 1.439 -0.057

## NC(=O)c1ccno1

Energy above the relaxed shape: 42.6 kcal/mol

atom Fx Fy Fz x y z
N1 -2.0 -2.1 -1.2 1.519 1.130 1.274
C2 -3.3 5.0 -6.1 0.673 1.242 0.225
O3 0.6 -1.5 1.3 0.511 2.253 -0.427
C4 113.1 17.2 127.3 -0.079 0.005 -0.103
C5 -152.4 211.3 -282.3 -0.915 -0.383 -0.925
C6 -17.8 -124.0 36.9 -1.332 -1.602 -0.849
N7 12.9 -25.0 27.3 -0.687 -2.118 0.167
O8 17.9 -29.2 35.4 0.118 -1.094 0.651
H9 0.0 -0.8 0.3 1.597 0.276 1.792
H10 -0.3 0.0 -0.6 2.037 1.942 1.555
H11 30.6 -57.6 63.7 -1.343 0.436 -1.823
H12 0.8 6.5 -2.2 -2.026 -2.225 -1.388

## O=C(CF)C(=O)Cc1ccc(C(F)(F)F)cc1

Energy above the relaxed shape: 13.4 kcal/mol

atom Fx Fy Fz x y z
O1 -5.8 0.1 16.5 -0.589 2.497 -1.720
C2 -3.4 -27.2 -34.0 -1.232 2.498 -0.687
C3 25.2 17.7 50.1 -1.375 3.663 0.190
F4 3.7 1.3 -6.6 -0.609 4.711 -0.237
C5 -18.8 33.2 41.3 -2.069 1.245 -0.300
O6 25.6 -5.5 -31.3 -2.873 1.355 0.631
C7 -56.4 -35.1 -0.6 -1.814 0.016 -1.071
C8 81.1 19.7 -22.6 -0.628 -0.681 -0.560
C9 -37.7 -28.6 42.3 -0.635 -1.402 0.600
C10 2.0 26.4 -25.3 0.490 -2.031 1.148
C11 -29.5 -39.9 38.4 1.717 -1.809 0.498
C12 -4.3 47.3 39.0 2.905 -2.519 1.046
F13 -11.4 -41.1 5.9 2.791 -3.806 1.077
F14 42.4 10.0 -31.2 3.984 -2.235 0.398
F15 -10.7 -12.4 -12.4 3.150 -2.083 2.337
C16 24.2 28.4 -33.2 1.776 -1.083 -0.646
C17 -61.7 -14.6 13.5 0.674 -0.456 -1.175
H18 -10.2 0.6 -24.6 -1.029 3.410 1.239
H19 -17.2 -2.5 -1.5 -2.383 4.014 0.276
H20 23.5 18.7 0.1 -2.729 -0.650 -0.960
H21 7.2 5.6 -16.9 -1.736 0.247 -2.109
H22 23.4 2.5 -13.2 -1.615 -1.534 1.132
H23 4.8 -3.1 3.6 0.382 -2.611 2.045
H24 -2.4 -3.0 3.9 2.728 -0.932 -1.148
H25 6.4 1.7 -1.2 0.695 0.135 -2.075